Computed conformers (isolated molecules, atoms numbered as in the SMILES, hydrogens last, from a machine-learned potential, ±0.4 kJ/mol)

COCC(=O)OCc1ccc([N+](=O)[O-])cc1:

conformer: shape | energy above the lowest (kJ/mol)
- 1: C1-O2-C3-C4 75°; O2-C3-C4-O5 -2°; C3-C4-O6-C7 179°; C4-O6-C7-C8 -85°; O6-C7-C8-C9 -82° | 0.0
- 2: C1-O2-C3-C4 76°; O2-C3-C4-O5 -3°; C3-C4-O6-C7 178°; C4-O6-C7-C8 -82°; O6-C7-C8-C9 -75° | 0.0
- 3: C1-O2-C3-C4 -74°; O2-C3-C4-O5 -2°; C3-C4-O6-C7 178°; C4-O6-C7-C8 -83°; O6-C7-C8-C9 103° | 0.6
- 4: C1-O2-C3-C4 -75°; O2-C3-C4-O5 1°; C3-C4-O6-C7 179°; C4-O6-C7-C8 -89°; O6-C7-C8-C9 -91° | 0.7
- 5: C1-O2-C3-C4 72°; O2-C3-C4-O5 -161°; C3-C4-O6-C7 -178°; C4-O6-C7-C8 83°; O6-C7-C8-C9 -98° | 2.4

COCC(=O)OCc1ccncc1:

- 1: C1-O2-C3-C4 -75°; O2-C3-C4-O5 7°; C3-C4-O6-C7 -177°; C4-O6-C7-C8 85°; O6-C7-C8-C9 -98° | 0.0
- 2: C1-O2-C3-C4 -73°; O2-C3-C4-O5 -2°; C3-C4-O6-C7 178°; C4-O6-C7-C8 -88°; O6-C7-C8-C9 -91° | 0.6
- 3: C1-O2-C3-C4 -73°; O2-C3-C4-O5 -6°; C3-C4-O6-C7 176°; C4-O6-C7-C8 -86°; O6-C7-C8-C9 94° | 0.6
- 4: C1-O2-C3-C4 71°; O2-C3-C4-O5 -159°; C3-C4-O6-C7 -178°; C4-O6-C7-C8 84°; O6-C7-C8-C9 79° | 2.2
- 5: C1-O2-C3-C4 -74°; O2-C3-C4-O5 1°; C3-C4-O6-C7 179°; C4-O6-C7-C8 180°; O6-C7-C8-C9 -22° | 2.3

COCCC(=O)OCSC:

- 1: C1-O2-C3-C4 173°; O2-C3-C4-C5 -64°; C3-C4-C5-O6 -46°; C4-C5-O7-C8 -175°; C5-O7-C8-S9 104° | 0.0
- 2: C1-O2-C3-C4 179°; O2-C3-C4-C5 179°; C3-C4-C5-O6 -4°; C4-C5-O7-C8 -180°; C5-O7-C8-S9 -93° | 4.1
- 3: C1-O2-C3-C4 -173°; O2-C3-C4-C5 69°; C3-C4-C5-O6 37°; C4-C5-O7-C8 -179°; C5-O7-C8-S9 178° | 4.9
- 4: C1-O2-C3-C4 175°; O2-C3-C4-C5 -65°; C3-C4-C5-O6 -54°; C4-C5-O7-C8 -177°; C5-O7-C8-S9 166° | 5.1
- 5: C1-O2-C3-C4 -173°; O2-C3-C4-C5 69°; C3-C4-C5-O6 35°; C4-C5-O7-C8 -178°; C5-O7-C8-S9 -176° | 6.0

COCCC(=O)OC[N+](=O)[O-]:

- 1: C1-O2-C3-C4 -175°; O2-C3-C4-C5 71°; C3-C4-C5-O6 28°; C4-C5-O7-C8 -173°; C5-O7-C8-N9 78° | 0.0
- 2: C1-O2-C3-C4 -179°; O2-C3-C4-C5 -178°; C3-C4-C5-O6 2°; C4-C5-O7-C8 176°; C5-O7-C8-N9 -79° | 2.4
- 3: C1-O2-C3-C4 -178°; O2-C3-C4-C5 58°; C3-C4-C5-O6 -136°; C4-C5-O7-C8 175°; C5-O7-C8-N9 -81° | 2.5
- 4: C1-O2-C3-C4 178°; O2-C3-C4-C5 178°; C3-C4-C5-O6 96°; C4-C5-O7-C8 171°; C5-O7-C8-N9 -79° | 4.3
- 5: C1-O2-C3-C4 76°; O2-C3-C4-C5 175°; C3-C4-C5-O6 0°; C4-C5-O7-C8 -175°; C5-O7-C8-N9 79° | 8.4

COCCC(=O)OCc1cccs1:

- 1: C1-O2-C3-C4 -179°; O2-C3-C4-C5 -180°; C3-C4-C5-O6 1°; C4-C5-O7-C8 177°; C5-O7-C8-C9 -81° | 0.0
- 2: C1-O2-C3-C4 174°; O2-C3-C4-C5 -68°; C3-C4-C5-O6 -38°; C4-C5-O7-C8 178°; C5-O7-C8-C9 -179° | 2.2
- 3: C1-O2-C3-C4 -173°; O2-C3-C4-C5 68°; C3-C4-C5-O6 39°; C4-C5-O7-C8 -180°; C5-O7-C8-C9 -179° | 2.2
- 4: C1-O2-C3-C4 -179°; O2-C3-C4-C5 -179°; C3-C4-C5-O6 2°; C4-C5-O7-C8 -180°; C5-O7-C8-C9 -180° | 3.4
- 5: C1-O2-C3-C4 -177°; O2-C3-C4-C5 59°; C3-C4-C5-O6 -134°; C4-C5-O7-C8 -179°; C5-O7-C8-C9 177° | 3.6

COCCOC(=O)CC(=O)OC:

- 1: C1-O2-C3-C4 165°; O2-C3-C4-O5 -68°; C3-C4-O5-C6 -80°; C4-O5-C6-O7 -10°; O5-C6-C8-C9 -81° | 0.0
- 2: C1-O2-C3-C4 174°; O2-C3-C4-O5 -66°; C3-C4-O5-C6 -78°; C4-O5-C6-O7 -7°; O5-C6-C8-C9 -53° | 0.6
- 3: C1-O2-C3-C4 178°; O2-C3-C4-O5 -67°; C3-C4-O5-C6 -82°; C4-O5-C6-O7 -1°; O5-C6-C8-C9 174° | 2.7
- 4: C1-O2-C3-C4 -178°; O2-C3-C4-O5 70°; C3-C4-O5-C6 174°; C4-O5-C6-O7 3°; O5-C6-C8-C9 76° | 3.0
- 5: C1-O2-C3-C4 -76°; O2-C3-C4-O5 -60°; C3-C4-O5-C6 99°; C4-O5-C6-O7 8°; O5-C6-C8-C9 -170° | 3.4